Electron affinities of radicals (computed, isolated molecules, 298.15 K, ±2 kJ/mol)

radical	anion	electron affinity (kJ/mol)
CS(=O)CC[NH]	CS(=O)CC[NH-]	128
CS(=O)[CH]CN	CS(=O)[CH-]CN	167
N#C[CH]C=C(Oc1ccccc1)C1CC1	N#C[CH-]C=C(Oc1ccccc1)C1CC1	179
[CH2]S(=O)CCN	[CH2-]S(=O)CCN	181
CSCC[CH]C(=O)O	CSCC[CH-]C(=O)O	184
CCc1nc(C(F)(F)F)c2ccc(SC)c([NH])c2n1	CCc1nc(C(F)(F)F)c2ccc(SC)c([NH-])c2n1	240
[O]N=C(O)c1cccc2oc(F)nc12	[O-]N=C(O)c1cccc2oc(F)nc12	243
[O]C(=NO)c1cccc2oc(F)nc12	[O-]C(=NO)c1cccc2oc(F)nc12	258
[C]#CCOC(=O)OCc1ccccc1	[C-]#CCOC(=O)OCc1ccccc1	336
CSCCCC([O])=O	CSCCCC(=O)[O-]	344